## Computed electron affinities of radicals (isolated molecules, 298.15 K, ±0.5 kcal/mol)

radical	anion	electron affinity (kcal/mol)
CP(C)[N]C(=O)NC=O	CP(C)[N-]C(=O)NC=O	65.5
CP(C)NC(=O)[N]C=O	CP(C)NC(=O)[N-]C=O	89.6
[CH2]C(=O)CC(=O)F	[CH2-]C(=O)CC(=O)F	54.8
CC(=O)[CH]C(=O)F	CC(=O)[CH-]C(=O)F	74.9
C=CCCC([NH])(O)C=O	C=CCCC([NH-])(O)C=O	46.3
C=CCCC(N)([O])C=O	C=CCCC(N)([O-])C=O	63.5
CC(Cl)C[NH]	CC(Cl)C[NH-]	28.1
CC[N]C(=O)OCC=O	CC[N-]C(=O)OCC=O	69.7
CCNC(=O)O[CH]C=O	CCNC(=O)O[CH-]C=O	42.3
[O]CCOC=CC=O	O=CC=COCC[O-]	56.5
C=CC(C)C[N]C(C)=O	C=CC(C)C[N-]C(C)=O	63.2
[CH2]C(=O)NCC(C)C=C	C=CC(C)CNC([CH2-])=O	36.9